Tautomers, calculated (gas phase, 298.15 K, from a machine-learned potential, ±0.6 kcal/mol):

tautomer A	tautomer B	ΔH (A to B) (kcal/mol)	ΔG (A to B) (kcal/mol)	B at equilibrium (%)
CC(=O)Oc1ncc(CO)cn1	C=C(O)Oc1ncc(CO)cn1	21.4	22.6	<1
CC(=O)Oc1ncc(Cc2ccccc2)cn1	C=C(O)Oc1ncc(Cc2ccccc2)cn1	21.3	22.5	<1